Computed geometry and vibrations (isolated molecules, Å, at the energy minimum)

CC(=O)N(C)[C@@]1(Nc2cnccn2)CCc2nnoc2C1, C13H16N6O2

Frequencies (harmonic, cm-1): 33, 39, 61, 76, 90, 107, 134, 147, 174, 210, 236, 246, 255, 265, 275, 309, 343, 374, 387, 425, 428, 458, 492, 501, 526, 578, 583, 606, 615, 638, 652, 658, 680, 686, 711, 729, 768, 792, 850, 853, 888, 901, 933, 946, 972, 977, 1000, 1021, 1024, 1026, 1059, 1080, 1096, 1112, 1139, 1147, 1180, 1182, 1190, 1208, 1227, 1234, 1250, 1272, 1296, 1306, 1323, 1357, 1367, 1383, 1393, 1424, 1426, 1435, 1450, 1468, 1482, 1486, 1496, 1501, 1504, 1511, 1521, 1539, 1543, 1601, 1636, 1677, 1700, 3049, 3053, 3055, 3057, 3072, 3100, 3125, 3132, 3143, 3157, 3162, 3172, 3179, 3189, 3206, 3565
Zero-point energy: 779.3 kJ/mol
Entropy at 298.15 K (vibrations below 60 cm^-1 counted as 60): 567.7 J/(mol K)
Rotational constants (GHz): 0.582, 0.224, 0.197

37
CC(=O)N(C)[C@@]1(Nc2cnccn2)CCc2nnoc2C1 C13H16N6O2
C 1.113 2.110 2.204
C 1.174 1.354 0.897
O 1.857 1.788 -0.025
N 0.451 0.199 0.780
C -0.460 -0.231 1.836
C 0.435 -0.465 -0.551
N 0.065 0.463 -1.611
C -1.078 1.236 -1.533
C -1.153 2.415 -2.310
N -2.226 3.177 -2.331
C -3.260 2.781 -1.568
C -3.184 1.641 -0.797
N -2.092 0.859 -0.764
C 1.846 -0.983 -0.914
C 2.436 -1.919 0.142
C 1.399 -2.927 0.477
N 1.521 -4.116 1.160
N 0.413 -4.692 1.250
O -0.579 -3.858 0.590
C 0.096 -2.804 0.143
C -0.537 -1.664 -0.562
H 0.097 2.424 2.435
H 1.744 2.985 2.091
H 1.479 1.508 3.035
H -0.179 0.240 2.769
H -0.391 -1.304 1.988
H -1.490 0.035 1.597
H 0.863 1.029 -1.863
H -0.307 2.720 -2.915
H -4.148 3.396 -1.578
H -4.015 1.333 -0.177
H 1.747 -1.520 -1.859
H 2.506 -0.135 -1.070
H 2.731 -1.358 1.031
H 3.333 -2.397 -0.250
H -1.501 -1.406 -0.136
H -0.707 -1.915 -1.609

C1C[C@@H]2CC[C@@H](SCC3CC3)CN[C@@H]2S1, C12H21NS2

Frequencies (harmonic, cm-1): 36, 45, 56, 90, 100, 146, 173, 189, 212, 244, 262, 320, 326, 340, 347, 369, 420, 462, 472, 557, 585, 614, 667, 692, 711, 736, 746, 785, 816, 829, 842, 850, 870, 877, 926, 929, 944, 973, 982, 1002, 1029, 1044, 1051, 1062, 1071, 1078, 1085, 1118, 1124, 1143, 1163, 1188, 1202, 1204, 1221, 1225, 1237, 1253, 1264, 1274, 1280, 1295, 1301, 1307, 1341, 1354, 1358, 1374, 1392, 1405, 1407, 1424, 1462, 1473, 1484, 1488, 1489, 1503, 1504, 1511, 1516, 3002, 3027, 3028, 3033, 3038, 3041, 3044, 3064, 3072, 3082, 3085, 3090, 3091, 3121, 3124, 3137, 3144, 3165, 3224, 3238, 3592
Zero-point energy: 835.5 kJ/mol
Entropy at 298.15 K (vibrations below 60 cm^-1 counted as 60): 516.6 J/(mol K)
Rotational constants (GHz): 0.966, 0.254, 0.224

36
C1C[C@@H]2CC[C@@H](SCC3CC3)CN[C@@H]2S1 C12H21NS2
C 3.199 1.119 2.285
C 3.428 1.970 1.038
C 2.412 1.528 -0.010
C 1.006 2.040 0.312
C -0.022 1.741 -0.782
C -0.752 0.409 -0.606
S -1.550 0.015 -2.192
C -3.078 -0.787 -1.647
C -2.918 -2.127 -0.986
C -2.824 -2.222 0.510
C -4.072 -2.677 -0.194
C 0.174 -0.698 -0.103
N 1.472 -0.674 -0.763
C 2.546 0.004 -0.092
S 2.863 -0.556 1.666
H 2.351 1.479 2.865
H 4.074 1.093 2.929
H 4.438 1.791 0.665
H 3.335 3.034 1.262
H 2.686 1.929 -0.989
H 0.664 1.650 1.275
H 1.086 3.123 0.432
H -0.771 2.532 -0.825
H 0.485 1.741 -1.749
H -1.558 0.535 0.121
H -3.666 -0.885 -2.561
H -3.619 -0.105 -0.985
H -2.337 -2.844 -1.551
H -2.178 -2.974 0.937
H -2.877 -1.301 1.072
H -4.268 -3.737 -0.249
H -4.951 -2.055 -0.104
H -0.292 -1.663 -0.282
H 0.300 -0.597 0.980
H 1.759 -1.599 -1.035
H 3.454 -0.232 -0.645

C1C[C@@H]2CC[C@H](SCC3CC3)CN[C@H]2S1, C12H21NS2

Frequencies (harmonic, cm-1): 30, 37, 63, 79, 89, 127, 200, 207, 208, 214, 232, 262, 300, 339, 355, 408, 429, 438, 474, 492, 508, 540, 707, 716, 728, 760, 786, 798, 814, 837, 841, 862, 870, 877, 911, 942, 947, 975, 995, 1008, 1031, 1048, 1058, 1064, 1076, 1100, 1115, 1123, 1139, 1142, 1164, 1183, 1197, 1203, 1205, 1219, 1223, 1259, 1263, 1270, 1274, 1287, 1299, 1318, 1344, 1357, 1367, 1384, 1389, 1395, 1406, 1410, 1466, 1472, 1483, 1485, 1490, 1502, 1504, 1507, 1516, 2996, 3021, 3025, 3032, 3034, 3036, 3041, 3053, 3060, 3062, 3082, 3085, 3087, 3090, 3123, 3138, 3145, 3169, 3225, 3240, 3524
Zero-point energy: 833.9 kJ/mol
Entropy at 298.15 K (vibrations below 60 cm^-1 counted as 60): 522.3 J/(mol K)
Rotational constants (GHz): 0.946, 0.246, 0.215

36
C1C[C@@H]2CC[C@H](SCC3CC3)CN[C@H]2S1 C12H21NS2
C -0.055 -3.885 2.035
C -1.084 -2.909 1.487
C -0.316 -1.839 0.724
C -1.254 -0.874 -0.005
C -0.677 -0.113 -1.204
C 0.762 0.377 -1.048
S 1.136 1.744 -2.191
C 0.072 3.072 -1.579
C 0.368 3.516 -0.176
C -0.660 4.338 0.550
C -0.397 2.919 0.971
C 1.784 -0.716 -1.406
N 1.905 -1.840 -0.496
C 0.692 -2.561 -0.185
S 1.155 -4.101 0.697
H -0.485 -4.852 2.284
H 0.438 -3.483 2.920
H -1.697 -2.479 2.282
H -1.750 -3.430 0.795
H 0.290 -1.277 1.445
H -1.632 -0.160 0.730
H -2.125 -1.435 -0.356
H -1.338 0.730 -1.408
H -0.712 -0.739 -2.099
H 0.949 0.734 -0.033
H 0.245 3.885 -2.286
H -0.979 2.787 -1.671
H 1.404 3.762 0.013
H -1.587 4.542 0.033
H -0.313 5.133 1.192
H 0.122 2.752 1.903
H -1.153 2.184 0.733
H 2.773 -0.265 -1.487
H 1.527 -1.103 -2.396
H 2.370 -1.576 0.363
H 0.222 -2.837 -1.133

O=[N+]([O-])[C@@H](Cl)CCc1ccccc1, C9H10ClNO2

Frequencies (harmonic, cm-1): 26, 35, 54, 65, 130, 175, 222, 255, 311, 363, 410, 411, 482, 503, 573, 628, 661, 713, 713, 764, 786, 819, 862, 897, 915, 939, 977, 990, 1008, 1019, 1030, 1051, 1102, 1114, 1173, 1188, 1202, 1225, 1240, 1288, 1330, 1331, 1358, 1378, 1383, 1398, 1478, 1489, 1500, 1535, 1624, 1633, 1655, 3048, 3066, 3095, 3123, 3162, 3164, 3179, 3189, 3198, 3210
Zero-point energy: 471.6 kJ/mol
Entropy at 298.15 K (vibrations below 60 cm^-1 counted as 60): 460.3 J/(mol K)
Rotational constants (GHz): 1.259, 0.407, 0.375

23
O=[N+]([O-])[C@@H](Cl)CCc1ccccc1 C9H10ClNO2
O -0.676 0.902 -2.918
N -0.991 -0.268 -2.766
O -0.846 -1.160 -3.581
C -1.570 -0.638 -1.418
Cl -3.221 -1.199 -1.671
C -0.706 -1.701 -0.779
C 0.719 -1.207 -0.507
C 0.759 -0.080 0.492
C 0.966 1.237 0.084
C 0.961 2.276 1.010
C 0.749 2.009 2.357
C 0.543 0.697 2.775
C 0.548 -0.337 1.848
H -1.602 0.291 -0.861
H -0.700 -2.571 -1.435
H -1.190 -1.984 0.156
H 1.188 -0.894 -1.441
H 1.298 -2.053 -0.135
H 1.125 1.451 -0.965
H 1.123 3.291 0.677
H 0.746 2.814 3.077
H 0.383 0.481 3.822
H 0.394 -1.357 2.179

CC/C(=N\O)c1nc(C(=O)OC)ns1, C7H9N3O3S

Frequencies (harmonic, cm-1): 24, 32, 43, 89, 91, 134, 162, 171, 216, 222, 252, 269, 322, 334, 352, 386, 434, 448, 523, 568, 642, 676, 702, 730, 802, 814, 814, 856, 902, 961, 1006, 1041, 1054, 1098, 1128, 1186, 1209, 1245, 1284, 1316, 1367, 1381, 1406, 1413, 1460, 1489, 1490, 1497, 1507, 1509, 1513, 1539, 1681, 1798, 3048, 3066, 3081, 3122, 3131, 3143, 3149, 3185, 3834
Zero-point energy: 444.7 kJ/mol
Entropy at 298.15 K (vibrations below 60 cm^-1 counted as 60): 504.7 J/(mol K)
Rotational constants (GHz): 1.376, 0.315, 0.263

23
CC/C(=N\O)c1nc(C(=O)OC)ns1 C7H9N3O3S
C -1.761 -2.649 0.709
C -0.449 -2.278 1.403
C 0.645 -2.075 0.404
N 1.430 -2.976 -0.066
O 1.169 -4.225 0.482
C 0.867 -0.746 -0.171
N 0.149 0.303 0.137
C 0.616 1.365 -0.580
C -0.046 2.696 -0.407
O -0.978 2.878 0.331
O 0.524 3.632 -1.164
C -0.075 4.927 -1.035
N 1.629 1.202 -1.403
S 2.082 -0.374 -1.330
H -2.552 -2.773 1.445
H -1.654 -3.580 0.155
H -2.062 -1.863 0.017
H -0.148 -3.066 2.089
H -0.576 -1.351 1.959
H 1.828 -4.779 0.057
H 0.484 5.571 -1.702
H -0.000 5.274 -0.008
H -1.123 4.887 -1.322

O=C(Nc1ccncc1)N[C@@H]1CO1, C8H9N3O2

Frequencies (harmonic, cm-1): 38, 56, 63, 106, 131, 193, 250, 310, 346, 390, 407, 494, 521, 541, 600, 644, 677, 709, 746, 772, 816, 832, 877, 889, 916, 960, 976, 1006, 1007, 1037, 1089, 1108, 1116, 1159, 1173, 1206, 1239, 1253, 1291, 1321, 1328, 1368, 1410, 1445, 1463, 1525, 1533, 1571, 1644, 1648, 1790, 3127, 3136, 3170, 3175, 3187, 3230, 3260, 3594, 3623
Zero-point energy: 451.5 kJ/mol
Entropy at 298.15 K (vibrations below 60 cm^-1 counted as 60): 445.5 J/(mol K)
Rotational constants (GHz): 1.950, 0.424, 0.353

22
O=C(Nc1ccncc1)N[C@@H]1CO1 C8H9N3O2
O -2.131 -0.687 0.944
C -0.933 -0.547 1.055
N -0.103 0.026 0.121
C -0.465 0.510 -1.137
C 0.511 1.181 -1.875
C 0.192 1.653 -3.137
N -1.007 1.508 -3.710
C -1.925 0.865 -2.987
C -1.724 0.349 -1.712
N -0.251 -0.937 2.202
C 1.111 -1.329 2.169
C 1.960 -1.015 3.312
O 2.057 -0.263 2.099
H 0.823 0.270 0.436
H 1.504 1.331 -1.472
H 0.940 2.176 -3.719
H -2.896 0.751 -3.451
H -2.516 -0.151 -1.183
H -0.850 -1.416 2.854
H 1.370 -2.160 1.521
H 2.815 -1.640 3.529
H 1.519 -0.477 4.141